## Calculated enthalpies of isomers (isolated molecules, 298.15 K)

### C10H15N3O3S2 (±0.012 eV)

{"isomer": "OCN(OCc1ncsn1)[C@H]1C[C@@H]2SCC[C@@H]2O1", "relative_enthalpy_ev": 0.058}
{"isomer": "OCN(OCc1ncsn1)[C@H]1C[C@H]2SCC[C@@H]2O1", "relative_enthalpy_ev": 0.507}
{"isomer": "OCN(OCc1ncsn1)[C@H]1C[C@H]2SCC[C@H]2O1", "relative_enthalpy_ev": 0.000}
{"isomer": "OCN(OCc1ncsn1)[C@H]1C[C@@H]2SCC[C@H]2O1", "relative_enthalpy_ev": 0.539}

### C5H11N3O4S (±0.02 eV)

{"isomer": "CS(=O)(=O)CNC(=O)NCC(N)=O", "relative_enthalpy_ev": 0.014}
{"isomer": "CC(=O)NCNS(=O)(=O)CC(N)=O", "relative_enthalpy_ev": 0.000}
{"isomer": "CS(=O)(=O)CNC(=O)[C@H](N)C(N)=O", "relative_enthalpy_ev": 0.089}
{"isomer": "CS(=O)(=O)[C@H](N)C(=O)NCC(N)=O", "relative_enthalpy_ev": 0.184}
{"isomer": "NS(=O)(=O)[C@H]1CNC[C@H]([N+](=O)[O-])C1", "relative_enthalpy_ev": 3.634}
{"isomer": "CC(=O)NCS(=O)(=O)NCC(N)=O", "relative_enthalpy_ev": 0.086}
{"isomer": "CS(=O)(=O)N1CCN([N+](=O)[O-])CC1", "relative_enthalpy_ev": 4.557}